Relaxed molecules, calculated positions (pm). Atoms in the order of the SMILES, hydrogens last

| atom | x (pm) | y (pm) | z (pm) |
| --- | --- | --- | --- |
| N1 | -134.9 | -256.9 | 145.5 |
| C2 | -78.8 | -176.5 | 84.3 |
| C3 | -3.8 | -72.8 | 9.7 |
| O4 | 127.7 | -106.3 | -9.1 |
| C5 | -15.0 | 61.7 | 79.2 |
| C6 | 74.5 | 165.8 | 16.1 |
| F7 | 53.7 | 283.8 | 79.1 |
| F8 | 40.6 | 182.3 | -114.5 |
| N9 | -74.7 | -67.7 | -129.0 |
| O10 | -185.4 | -19.4 | -132.4 |
| O11 | -13.2 | -118.1 | -221.2 |
| H12 | 132.6 | -162.4 | -88.0 |
| H13 | -118.2 | 95.9 | 76.4 |
| H14 | 14.8 | 48.4 | 183.1 |
| H15 | 180.3 | 142.0 | 20.6 |

Bonds of each atom but hydrogen, with their lengths:
N1: C2 115.6
C2: N1 115.6, C3 148.1
C3: C2 148.1, O4 137.0, C5 151.8, N9 155.9
O4: C3 137.0, H12 96.9
C5: C3 151.8, C6 151.1, H13 108.8, H14 108.9
C6: C5 151.1, F7 135.4, F8 135.9, H15 108.5
F7: C6 135.4
F8: C6 135.9
N9: C3 155.9, O10 120.8, O11 121.8
O10: N9 120.8
O11: N9 121.8

Double bond: N9=O10
Triple bond: N1#C2

SMILES: N#C[C@](O)(CC(F)F)[N+](=O)[O-]

| atom | x (pm) | y (pm) | z (pm) |
| --- | --- | --- | --- |
| N1 | 135.6 | 284.6 | 118.6 |
| C2 | 156.5 | 171.0 | 114.7 |
| C3 | 181.6 | 27.0 | 105.2 |
| C4 | 151.8 | -25.8 | -36.6 |
| C5 | 6.2 | -18.2 | -74.5 |
| C6 | -76.1 | -130.0 | -60.4 |
| C7 | -211.2 | -123.2 | -92.5 |
| C8 | -265.7 | -3.9 | -138.8 |
| C9 | -184.4 | 107.9 | -153.5 |
| C10 | -49.2 | 100.8 | -121.8 |
| C11 | 100.6 | -45.5 | 211.5 |
| F12 | 140.2 | -5.0 | 334.4 |
| F13 | 126.6 | -178.4 | 202.5 |
| H14 | 286.7 | 9.6 | 129.0 |
| H15 | 212.1 | 31.8 | -106.8 |
| H16 | 185.9 | -129.1 | -40.6 |
| H17 | -33.8 | -222.9 | -24.2 |
| H18 | -273.4 | -210.8 | -81.6 |
| H19 | -370.7 | 1.6 | -163.8 |
| H20 | -226.1 | 200.8 | -189.8 |
| H21 | 13.4 | 188.3 | -133.5 |
| H22 | -6.7 | -30.5 | 202.5 |

Bonds of each atom but hydrogen, with their lengths:
N1: C2 115.6
C2: N1 115.6, C3 146.5
C3: C2 146.5, C4 154.2, C11 152.0, H14 109.2
C4: C3 154.2, C5 150.6, H15 109.0, H16 108.9
C5: C4 150.6, C6 139.5, C10 139.5
C6: C5 139.5, C7 139.0, H17 108.3
C7: C6 139.0, C8 139.1, H18 108.0
C8: C7 139.1, C9 139.0, H19 108.1
C9: C8 139.0, C10 139.0, H20 108.1
C10: C5 139.5, C9 139.0, H21 108.2
C11: C3 152.0, F12 135.3, F13 135.7, H22 108.7
F12: C11 135.3
F13: C11 135.7

Triple bond: N1#C2
Aromatic bonds: C5:C6, C5:C10, C6:C7, C7:C8, C8:C9, C9:C10

SMILES: N#C[C@H](Cc1ccccc1)C(F)F